Proton affinities of COC(=O)c1ncc(OC)cn1, computed (isolated molecules, 298.15 K, ±0.5 kcal/mol)

ion formed	atom	proton affinity (kcal/mol)
COC(=O)c1ncc(OC)c[nH+]1	N	221.9
COC(=[OH+])c1ncc(OC)cn1	O	214.1
COc1cnc(C(=O)[OH+]C)nc1	O	195.5
COC(=O)c1ncc([OH+]C)cn1	O	171.7